# Computed conformers of CC(C)(C)[C@@H]1SCC[C@](C)(B(O)O)[C@@]1(Sc1c[nH]cn1)S(N)(=O)=O (gas phase, atoms numbered as in the SMILES, hydrogens last, from a machine-learned potential, ±0.4 kJ/mol)

conformer: shape, relative energy (kJ/mol)
1: C1-C2-C5-S6 -56°; C8-C9-B11-O12 35°; C9-B11-O12-H42 170°; C9-B11-O13-H43 13°; C9-C14-S15-C16 55°; hydrogen bond N22-H···N20 1.97 Å, 0.0
2: C1-C2-C5-S6 -44°; C8-C9-B11-O12 107°; C9-B11-O12-H42 -167°; C9-B11-O13-H43 176°; C9-C14-S15-C16 118°; C2 on C5 equatorial; C10 on C9 axial; B11 on C9 equatorial; S15 on C14 axial; S21 on C14 equatorial; hydrogen bond N22-H···N20 1.91 Å, 15.0
3: C1-C2-C5-S6 171°; C8-C9-B11-O12 178°; C9-B11-O12-H42 -173°; C9-B11-O13-H43 172°; C9-C14-S15-C16 167°; C2 on C5 axial; C10 on C9 equatorial; B11 on C9 axial; S15 on C14 equatorial; S21 on C14 axial; hydrogen bond N22-H···N20 1.92 Å, 24.4
4: C1-C2-C5-S6 45°; C8-C9-B11-O12 180°; C9-B11-O12-H42 -172°; C9-B11-O13-H43 172°; C9-C14-S15-C16 167°; C2 on C5 axial; C10 on C9 equatorial; B11 on C9 axial; S15 on C14 equatorial; S21 on C14 axial; hydrogen bond N22-H···N20 1.96 Å, 28.9